**Bond lengths and angles (calculated, gas phase, atoms numbered as in the SMILES, hydrogens last)**

C=CCc1cc(C(C)C)n[nH]1

bond: length (Å)
- C1=C2: 1.332
- C2-C3: 1.500
- C3-C4: 1.496
- C4:C5: 1.377
- C5:C6: 1.416
- C6-C7: 1.497
- C7-C8: 1.528
- C7-C9: 1.527
- C6:N10: 1.329
- N10:N11: 1.349
- N11:C4: 1.352

angle: value (degrees)
- C1-C2-C3: 123.9
- C2-C3-C4: 111.9
- C3-C4-C5: 132.4
- C3-C4-N11: 121.8
- C5-C4-N11: 105.8
- C4-C5-C6: 105.3
- C5-C6-C7: 128.5
- C5-C6-N10: 111.0
- C7-C6-N10: 120.4
- C6-C7-C8: 110.9
- C6-C7-C9: 111.2
- C8-C7-C9: 110.8
- C6-N10-N11: 104.6
- N10-N11-C4: 113.4

NCCOCOCOc1ccccc1

bond: length (Å)
- N1-C2: 1.455
- C2-C3: 1.515
- C3-O4: 1.415
- O4-C5: 1.404
- C5-O6: 1.393
- O6-C7: 1.402
- C7-O8: 1.404
- O8-C9: 1.372
- C9:C10: 1.393
- C10:C11: 1.386
- C11:C12: 1.393
- C12:C13: 1.387
- C13:C14: 1.394
- C14:C9: 1.391

angle: value (degrees)
- N1-C2-C3: 115.2
- C2-C3-O4: 108.0
- C3-O4-C5: 111.9
- O4-C5-O6: 109.1
- C5-O6-C7: 113.5
- O6-C7-O8: 113.1
- C7-O8-C9: 117.8
- O8-C9-C10: 115.3
- O8-C9-C14: 124.3
- C10-C9-C14: 120.4
- C9-C10-C11: 119.9
- C10-C11-C12: 120.4
- C11-C12-C13: 119.3
- C12-C13-C14: 121.0

C=C[C@@H](CO)Cc1ccc(Cl)cc1

bond: length (Å)
- C1=C2: 1.333
- C2-C3: 1.498
- C3-C4: 1.528
- C4-O5: 1.413
- C3-C6: 1.536
- C6-C7: 1.503
- C7:C8: 1.395
- C8:C9: 1.389
- C9:C10: 1.388
- C10-Cl11: 1.732
- C10:C12: 1.387
- C12:C13: 1.390
- C13:C7: 1.393

angle: value (degrees)
- C1-C2-C3: 124.8
- C2-C3-C4: 109.4
- C2-C3-C6: 111.6
- C4-C3-C6: 109.9
- C3-C4-O5: 112.5
- C3-C6-C7: 112.6
- C6-C7-C8: 120.3
- C6-C7-C13: 121.3
- C8-C7-C13: 118.3
- C7-C8-C9: 121.3
- C8-C9-C10: 119.1
- C9-C10-Cl11: 119.4
- C9-C10-C12: 121.0
- Cl11-C10-C12: 119.6

COc1ccc([C@@H](N)CC(C)(C)C)cc1

bond: length (Å)
- C1-O2: 1.413
- O2-C3: 1.360
- C3:C4: 1.389
- C4:C5: 1.398
- C5:C6: 1.386
- C6-C7: 1.507
- C7-N8: 1.470
- C7-C9: 1.532
- C9-C10: 1.538
- C10-C11: 1.530
- C10-C12: 1.530
- C10-C13: 1.528
- C6:C14: 1.400
- C14:C15: 1.381
- C15:C3: 1.398

angle: value (degrees)
- C1-O2-C3: 116.9
- O2-C3-C4: 124.6
- O2-C3-C15: 115.6
- C4-C3-C15: 119.8
- C3-C4-C5: 119.2
- C4-C5-C6: 121.7
- C5-C6-C7: 121.2
- C5-C6-C14: 118.2
- C7-C6-C14: 120.6
- C6-C7-N8: 108.4
- C6-C7-C9: 114.1
- N8-C7-C9: 106.6
- C7-C9-C10: 119.2
- C9-C10-C11: 106.9

N#C[C@@H]1CC(=O)N1

bond: length (Å)
- N1#C2: 1.156
- C2-C3: 1.465
- C3-C4: 1.555
- C4-C5: 1.538
- C5=O6: 1.196
- C5-N7: 1.376
- N7-C3: 1.457

angle: value (degrees)
- N1-C2-C3: 179.7
- C2-C3-C4: 115.3
- C2-C3-N7: 114.7
- C4-C3-N7: 87.6
- C3-C4-C5: 85.5
- C4-C5-O6: 136.0
- C4-C5-N7: 91.2
- O6-C5-N7: 132.7
- C5-N7-C3: 95.7